# Calculated enthalpies of homolysis of CCOC(C)(C)NS(=O)(=O)c1cnc(OC)s1 (isolated molecules, 298.15 K, from a machine-learned potential, ±0.03 eV)

| bond | radicals formed | enthalpy of homolysis (eV) |
| --- | --- | --- |
| C-O | CCOC(C)(C)NS(=O)(=O)c1cnc([O])s1 + [CH3] | 2.611 |
| N-S | CCOC(C)(C)[NH] + COc1ncc([S](=O)=O)s1 | 3.275 |
| C-C | CCO[C](C)NS(=O)(=O)c1cnc(OC)s1 + [CH3] | 3.699 |
| C-O | CC[O] + COc1ncc(S(=O)(=O)N[C](C)C)s1 | 3.708 |
| C-O | [CH2]C + COc1ncc(S(=O)(=O)NC(C)(C)[O])s1 | 3.747 |
| C-C | [CH3] + [CH2]OC(C)(C)NS(=O)(=O)c1cnc(OC)s1 | 3.845 |
| C-S | CCOC(C)(C)N[S](=O)=O + COc1nc[c]s1 | 3.884 |
| C-N | CCO[C](C)C + COc1ncc(S([NH])(=O)=O)s1 | 3.892 |
| C-H | C[CH]OC(C)(C)NS(=O)(=O)c1cnc(OC)s1 + [H] | 4.143 |
| C-H | [CH2]Oc1ncc(S(=O)(=O)NC(C)(C)OCC)s1 + [H] | 4.335 |
| C-H | [CH2]COC(C)(C)NS(=O)(=O)c1cnc(OC)s1 + [H] | 4.449 |
| N-H | CCOC(C)(C)[N]S(=O)(=O)c1cnc(OC)s1 + [H] | 4.469 |
| C-H | [CH2]C(C)(NS(=O)(=O)c1cnc(OC)s1)OCC + [H] | 4.491 |
| C-O | CCOC(C)(C)NS(=O)(=O)c1cn[c]s1 + C[O] | 4.579 |
| C-H | CCOC(C)(C)NS(=O)(=O)c1[c]nc(OC)s1 + [H] | 5.041 |